Bonds broken and formed, calculated (gas phase, 298.15 K, bond dissociation enthalpies in kJ/mol, from a machine-learned potential, ±1.9 kJ/mol)

O=C(O)CSCBr + S → SCBr + O=C(O)CS: ΔH 21.7 kJ/mol
  broken: C-S in O=C(O)CSCBr 311.2, S-H in S 380.5
  formed: C-S in SCBr 302.5, S-H in O=C(O)CS 367.5